Conformers, calculated (gas phase, atoms numbered as in the SMILES, hydrogens last, machine-learned potential, ±0.4 kJ/mol)

CCCC(=O)/N=C\CCO:

conformer  shape                                                                                                                        ΔE (kJ/mol)
1          C1-C2-C3-C4 179°; C2-C3-C4-O5 -10°; C3-C4-N6-C7 -124°; N6-C7-C8-C9 -104°; C7-C8-C9-O10 52°; hydrogen bond O10-H···O5 1.94 Å  0.00
2          C1-C2-C3-C4 -178°; C2-C3-C4-O5 121°; C3-C4-N6-C7 122°; N6-C7-C8-C9 105°; C7-C8-C9-O10 -52°; hydrogen bond O10-H···O5 1.94 Å  1.50
3          C1-C2-C3-C4 71°; C2-C3-C4-O5 16°; C3-C4-N6-C7 -114°; N6-C7-C8-C9 -102°; C7-C8-C9-O10 78°; hydrogen bond O10-H···O5 1.93 Å    1.78
4          C1-C2-C3-C4 178°; C2-C3-C4-O5 -2°; C3-C4-N6-C7 116°; N6-C7-C8-C9 102°; C7-C8-C9-O10 -77°; hydrogen bond O10-H···O5 1.92 Å    1.96
5          C1-C2-C3-C4 -71°; C2-C3-C4-O5 103°; C3-C4-N6-C7 122°; N6-C7-C8-C9 105°; C7-C8-C9-O10 -52°; hydrogen bond O10-H···O5 1.95 Å   2.79

C[S@@](=O)C1=CCCS1(=O)=O:

conformer  shape              ΔE (kJ/mol)
1          C1-S2-C4-C5 -118°  0.00
2          C1-S2-C4-C5 -121°  0.46

N#CC/C=N/CC(N)=O:

conformer  shape                                                                  ΔE (kJ/mol)
1          C2-C3-C4-N5 -7°; C4-N5-C6-C7 -136°; N5-C6-C7-N8 -17°; C6-C7-N8-H15 3°  0.00
2          C2-C3-C4-N5 127°; C4-N5-C6-C7 133°; N5-C6-C7-N8 15°; C6-C7-N8-H15 -1°  1.35

N#CC/C=N\CC(N)=O:

conformer  shape                                                                   ΔE (kJ/mol)
1          C2-C3-C4-N5 -180°; C4-N5-C6-C7 177°; N5-C6-C7-N8 1°; C6-C7-N8-H15 0°    0.00
2          C2-C3-C4-N5 137°; C4-N5-C6-C7 77°; N5-C6-C7-N8 140°; C6-C7-N8-H15 -13°  8.31

NCc1nnoc1C[C@@H]1CCOC1:

conformer  shape                                                                                                   ΔE (kJ/mol)
1          H14-N1-C2-C3 50°; N1-C2-C3-N4 69°; O6-C7-C8-C9 -87°; C7-C8-C9-C10 46°; hydrogen bond N1-H···O12 2.17 Å  0.00
2          H14-N1-C2-C3 179°; N1-C2-C3-N4 -68°; O6-C7-C8-C9 85°; C7-C8-C9-C10 178°                                 3.14
3          H14-N1-C2-C3 -180°; N1-C2-C3-N4 -108°; O6-C7-C8-C9 89°; C7-C8-C9-C10 -67°                               6.86
4          H14-N1-C2-C3 -60°; N1-C2-C3-N4 67°; O6-C7-C8-C9 -71°; C7-C8-C9-C10 -63°                                 7.46
5          H14-N1-C2-C3 59°; N1-C2-C3-N4 -61°; O6-C7-C8-C9 -71°; C7-C8-C9-C10 -64°                                 8.13

C#C[C@@H](C=C)SC#N:

conformer  shape                                ΔE (kJ/mol)
1          C2-C3-C4-C5 -137°; C2-C3-S6-C7 174°  0.00
2          C2-C3-C4-C5 11°; C2-C3-S6-C7 -65°    1.01
3          C2-C3-C4-C5 0°; C2-C3-S6-C7 172°     1.88
4          C2-C3-C4-C5 -124°; C2-C3-S6-C7 -63°  5.08
5          C2-C3-C4-C5 -134°; C2-C3-S6-C7 52°   5.54